Calculated vibrations (gas phase, harmonic)

N#C[C@H]1[C@H](OCCO)[C@@H](S(N)(=O)=O)C[C@H]1C#Cc1cn[nH]c1, C13H16N4O4S:

Harmonic vibrations (cm^-1): 19, 23, 27, 36, 54, 67, 86, 97, 113, 122, 146, 161, 178, 192, 213, 222, 256, 277, 297, 322, 338, 390, 415, 424, 439, 468, 476, 504, 516, 524, 530, 542, 552, 577, 596, 621, 649, 665, 689, 692, 819, 829, 853, 874, 889, 903, 921, 945, 948, 972, 987, 1008, 1028, 1046, 1059, 1073, 1086, 1098, 1100, 1121, 1136, 1152, 1166, 1168, 1188, 1228, 1242, 1247, 1257, 1276, 1282, 1318, 1322, 1332, 1337, 1368, 1378, 1391, 1397, 1400, 1415, 1418, 1422, 1428, 1494, 1499, 1501, 1504, 1594, 1610, 2290, 2311, 3025, 3033, 3045, 3066, 3083, 3089, 3091, 3098, 3101, 3148, 3261, 3277, 3549, 3666, 3686, 3753
Zero-point energy: 186.0 kcal/mol
Entropy at 298.15 K (vibrations below 60 cm^-1 counted as 60): 643.7 J/(mol K)
Rotational constants (GHz): 0.514, 0.116, 0.106

CN(C)C(=S)COC(F)(F)F, C5H8F3NOS:

Harmonic vibrations (cm^-1): 26, 44, 85, 93, 120, 142, 185, 211, 260, 309, 341, 435, 444, 455, 515, 557, 626, 641, 661, 761, 888, 939, 1034, 1069, 1087, 1121, 1161, 1183, 1188, 1203, 1261, 1283, 1309, 1332, 1425, 1444, 1458, 1481, 1492, 1504, 1510, 1529, 1572, 3043, 3050, 3055, 3114, 3120, 3152, 3167, 3191
Zero-point energy: 87.6 kcal/mol
Entropy at 298.15 K (vibrations below 60 cm^-1 counted as 60): 457.4 J/(mol K)
Rotational constants (GHz): 1.660, 0.529, 0.444

CC/C=C/[C@H](C=O)COC, C8H14O2:

Harmonic vibrations (cm^-1): 30, 60, 72, 89, 111, 132, 148, 185, 232, 254, 294, 322, 350, 451, 458, 520, 699, 781, 834, 873, 914, 938, 990, 1003, 1039, 1045, 1098, 1117, 1151, 1174, 1177, 1193, 1234, 1238, 1280, 1287, 1314, 1330, 1342, 1382, 1409, 1414, 1434, 1482, 1491, 1500, 1506, 1512, 1514, 1525, 1719, 1774, 2932, 2992, 2998, 3028, 3032, 3039, 3040, 3053, 3077, 3115, 3122, 3128, 3133, 3142
Zero-point energy: 130.5 kcal/mol
Entropy at 298.15 K (vibrations below 60 cm^-1 counted as 60): 465.2 J/(mol K)
Rotational constants (GHz): 1.412, 0.746, 0.511